# Enthalpies of isomers, calculated (gas phase, 298.15 K)

## C11H11ClO2 (±3 kJ/mol)

isomer: enthalpy above the lowest of these (kJ/mol)
C=C(Cl)CO/C=C\Oc1ccccc1: 243
C=C(CO/C=C/Cl)Oc1ccccc1: 241
C=C(CO/C=C\O)c1ccc(Cl)cc1: 193
CC(=O)C[C@@H]1O[C@@H]1c1ccc(Cl)cc1: 138
O=C=C(CCCO)c1ccc(Cl)cc1: 130
C=C[C@@H](OC(=O)CCl)c1ccccc1: 89
C=C[C@@H](OC(C)=O)c1ccc(Cl)cc1: 62
O=C(O)C[C@@H]1C[C@@H]1c1ccc(Cl)cc1: 49
O=C(O)[C@@H]1CC[C@H]1c1ccc(Cl)cc1: 41
O=C1OC[C@@H](Cc2ccccc2)[C@H]1Cl: 17
Cc1ccc([C@@H]2COC(=O)[C@H]2Cl)cc1: 12
C[C@@H]1COC(=O)[C@H]1c1ccc(Cl)cc1: 0

## C13H17ClFNO2 (±1.2 kJ/mol)

CO[C@@H]1Cc2c(F)cccc2[C@](NO)([C@@H](C)Cl)C1: 6
CO[C@@H]1Cc2c(F)cccc2[C@@](NO)([C@@H](C)Cl)C1: 3
CO[C@@H]1Cc2c(F)cccc2[C@@](NO)([C@H](C)Cl)C1: 3
CO[C@@H]1Cc2c(F)cccc2[C@](NO)([C@H](C)Cl)C1: 0

## C9H15FO (±0.9 kJ/mol)

C=CO[C@@H](/C=C\C(C)C)CF: 9
C=CO[C@@H](/C=C/C(C)C)CF: 0

## C10H17NO (±2 kJ/mol)

CC[C@@]1(/C=N/O)CC[C@H]2CC[C@H]21: 112
C=C[C@@H]1CCC(=O)[C@@H](N(C)C)C1: 0